## Computed acidities of CC1CNCC2CCC12 (isolated molecules, 298.15 K, ±0.02 eV)

ion formed: atom | deprotonation enthalpy (eV)
- CC1C[N-]CC2CCC12: N | 16.921